**Conformers, computed (isolated molecules, atoms numbered as in the SMILES, hydrogens last, from a machine-learned potential, ±0.4 kJ/mol)**

**CC(=O)CC[C@H](C(=O)O)C1CCC1**

conformer	shape	relative energy (kJ/mol)
1	C1-C2-C4-C5 158°; C2-C4-C5-C6 -82°; C4-C5-C6-C7 54°; C5-C6-C7-O8 -84°; C6-C7-O9-H22 -174°	0.0
2	C1-C2-C4-C5 -99°; C2-C4-C5-C6 -59°; C4-C5-C6-C7 -58°; C5-C6-C7-O8 -93°; C6-C7-O9-H22 -4°; hydrogen bond O9-H···O3 1.83 Å	1.2
3	C1-C2-C4-C5 178°; C2-C4-C5-C6 69°; C4-C5-C6-C7 -134°; C5-C6-C7-O8 -115°; C6-C7-O9-H22 -1°; hydrogen bond O9-H···O3 1.85 Å	4.2
4	C1-C2-C4-C5 -166°; C2-C4-C5-C6 63°; C4-C5-C6-C7 177°; C5-C6-C7-O8 -88°; C6-C7-O9-H22 -177°	5.6

**CC(=O)CC[C@H](CN)C(=O)O**

conformer	shape	relative energy (kJ/mol)
1	C1-C2-C4-C5 -166°; C2-C4-C5-C6 85°; C4-C5-C6-C7 -66°; C5-C6-C7-N8 -62°; C6-C7-N8-H22 -162°; hydrogen bond N8-H···O3 2.09 Å; hydrogen bond O11-H···N8 1.75 Å	0.0
2	C1-C2-C4-C5 -152°; C2-C4-C5-C6 61°; C4-C5-C6-C7 -178°; C5-C6-C7-N8 -63°; C6-C7-N8-H22 -165°; hydrogen bond O11-H···N8 1.78 Å	1.4
3	C1-C2-C4-C5 172°; C2-C4-C5-C6 177°; C4-C5-C6-C7 -166°; C5-C6-C7-N8 169°; C6-C7-N8-H22 163°; hydrogen bond O11-H···N8 1.78 Å	7.7
4	C1-C2-C4-C5 173°; C2-C4-C5-C6 -61°; C4-C5-C6-C7 -47°; C5-C6-C7-N8 -51°; C6-C7-N8-H22 174°	11.3
5	C1-C2-C4-C5 -70°; C2-C4-C5-C6 -53°; C4-C5-C6-C7 -56°; C5-C6-C7-N8 -60°; C6-C7-N8-H22 76°; hydrogen bond O11-H···N8 1.79 Å	13.0